## Electron affinities of radicals, calculated (isolated molecules, 298.15 K, ±2 kJ/mol)

radical	anion	electron affinity (kJ/mol)
CC(=O)COC(=O)[C](N)Cc1ccccc1	CC(=O)COC(=O)[C-](N)Cc1ccccc1	146
CC(=O)COC(=O)C([NH])Cc1ccccc1	CC(=O)COC(=O)C([NH-])Cc1ccccc1	164
[O]Nc1cc(O)cc(C=NO)n1	[O-]Nc1cc(O)cc(C=NO)n1	174
CSC([CH]C(N)=O)CCC(C)C	CSC([CH-]C(N)=O)CCC(C)C	186
CC(=O)[CH]OC(=O)C(N)Cc1ccccc1	CC(=O)[CH-]OC(=O)C(N)Cc1ccccc1	190
[O]N=Cc1cc(O)cc(NO)n1	[O-]N=Cc1cc(O)cc(NO)n1	216
O[N]c1cc(O)cc(C=NO)n1	ON=Cc1cc(O)cc([N-]O)n1	221
[CH2]C(=O)COC(=O)C(N)Cc1ccccc1	[CH2-]C(=O)COC(=O)C(N)Cc1ccccc1	229
N#C[CH]C(=O)NCc1ccccc1	N#C[CH-]C(=O)NCc1ccccc1	266
CSC(CCC(C)C)CC([NH])=O	CSC(CCC(C)C)CC([NH-])=O	294
N#CCC(=O)[N]Cc1ccccc1	N#CCC(=O)[N-]Cc1ccccc1	333
[O]c1cc(C=NO)nc(NO)c1	[O-]c1cc(C=NO)nc(NO)c1	343
[NH]c1ccc([N+](=O)[O-])cc1[N+](=O)[O-]	[NH-]c1ccc([N+](=O)[O-])cc1[N+](=O)[O-]	346